Calculated acidities of CC(C=O)CCN (gas phase, 298.15 K, from a machine-learned potential, ±0.4 kcal/mol):

ion formed	atom	deprotonation enthalpy (kcal/mol)
C[C-](C=O)CCN	C	361.0
CC(C=O)CC[NH-]	N	386.0